A distorted molecule, calculated positions (Å) and forces (eV/Å, ±0.009). Atoms in the order of the SMILES, hydrogens last

C=C/C=C(/C(=O)F)c1ccc(C(F)(F)F)cc1:

Energy above the relaxed shape: 1.90 eV

atom,x (Å),y (Å),z (Å),Fx (eV/Å),Fy (eV/Å),Fz (eV/Å)
C1,1.50,-2.29,-3.08,1.55,-2.01,-2.02
C2,1.13,-1.54,-2.11,-0.12,3.15,4.22
C3,2.15,-1.20,-1.03,-5.85,2.36,0.81
C4,1.81,-0.38,0.04,3.11,-0.93,-0.99
C5,3.02,0.00,0.99,-1.99,-3.60,-4.88
O6,2.89,0.58,1.96,0.38,2.72,4.09
F7,4.20,-0.61,0.62,-0.56,0.63,0.21
C8,0.46,0.15,0.40,2.34,1.18,-0.27
C9,-0.58,-0.71,0.44,-0.50,-2.90,0.33
C10,-1.83,-0.26,0.89,-1.05,-4.39,-2.18
C11,-2.01,1.03,1.01,-1.72,6.26,2.33
C12,-3.42,1.66,1.31,-0.23,-2.32,0.96
F13,-4.13,0.75,2.20,1.31,2.12,-1.56
F14,-3.41,2.89,1.88,-0.05,-1.60,-0.70
F15,-4.16,1.69,0.19,0.30,0.38,0.72
C16,-0.93,1.98,1.04,-0.36,0.89,-0.77
C17,0.32,1.57,0.70,-0.20,-2.91,-0.22
H18,2.50,-2.76,-3.12,-0.84,0.34,0.00
H19,0.82,-2.47,-3.86,-0.49,-0.48,-1.09
H20,0.15,-1.00,-2.03,1.05,-0.89,-0.32
H21,3.07,-1.52,-1.29,3.16,-0.86,-0.05
H22,-0.44,-1.85,0.19,-0.22,2.47,0.60
H23,-2.72,-0.95,0.81,1.13,0.85,0.52
H24,-1.06,3.07,1.17,-0.46,-0.97,0.17
H25,1.18,2.18,0.64,0.30,0.52,0.09